Conformers, calculated (isolated molecules, atoms numbered as in the SMILES, hydrogens last, from a machine-learned potential, ±0.1 kcal/mol)

**FC(F)(F)c1ccc(C#CCC2CCC2)cc1**

conformer: shape | energy above the lowest (kcal/mol)
1: F1-C2-C5-C6 -87°; C10-C11-C12-C13 53° | 0.00
2: F1-C2-C5-C6 -152°; C10-C11-C12-C13 -68° | 0.20
3: F1-C2-C5-C6 30°; C10-C11-C12-C13 -173° | 0.24
4: F1-C2-C5-C6 -88°; C10-C11-C12-C13 -51° | 1.01

**FC(F)(F)c1ccc(CC#CBr)cc1**

1: F1-C2-C5-C6 -89°; C7-C8-C9-C10 -89° | 0.00
2: F1-C2-C5-C6 -89°; C7-C8-C9-C10 89° | 0.03

**FC(F)C#CCOC(F)(F)F**

1: C5-C6-O7-C8 180°; C6-O7-C8-F9 -60° | 0.00
2: C5-C6-O7-C8 93°; C6-O7-C8-F9 -176° | 0.18